# Computed heats of reaction (isolated molecules, 298.15 K, from a machine-learned potential, ±0.9 kcal/mol)

reaction                                                                                                           type                                             ΔH (kcal/mol)  ΔG (kcal/mol)  log10 K
Cc1cccc(C(=O)OCCc2ccccc2)c1 + ClCl (chlorine) = Cc1cccc(C(=O)OCCc2ccc(Cl)cc2)c1 + Cl (hydrogen chloride)           chlorination of the aromatic ring                -29.6          -28.9          21.2
Cc1cccc(C(=O)OCCc2ccccc2)c1 + O[N+](=O)[O-] (nitric acid) = Cc1cc(C(=O)OCCc2ccccc2)cc([N+](=O)[O-])c1 + O (water)  nitration of the aromatic ring with nitric acid  -30.5          -29.0          21.3
Cc1cccc(C(=O)OCCc2ccccc2)c1 + O (water) = Cc1cccc(C(=O)O)c1 + OCCc1ccccc1 ((2-hydroxyethyl)benzene)                hydrolysis of the C(=O)-O bond                   4.0            1.3            -1.0
Cc1cccc(C(=O)OCCc2ccccc2)c1 + O[N+](=O)[O-] (nitric acid) = Cc1cccc(C(=O)OCCc2ccccc2)c1[N+](=O)[O-] + O (water)    nitration of the aromatic ring with nitric acid  -24.3          -22.4          16.4
Cc1cccc(C(=O)OCCl)c1 + C (methane) = Cc1cccc(C)c1 + O=COCCl                                                        exchange of groups with methane                  11.0           7.9            -5.8
Cc1cccc(C(=O)OCCl)c1 + ClCl (chlorine) = Cc1cccc(C(=O)OC(Cl)Cl)c1 + Cl (hydrogen chloride)                         chlorination of a saturated carbon               -26.8          -25.9          19.0
Cc1cccc(C(=O)OCCl)c1 + ClCl (chlorine) = O=C(OCCl)c1cccc(CCl)c1 + Cl (hydrogen chloride)                           chlorination of a saturated carbon               -27.9          -26.4          19.4
Cc1cccc(C(=O)OCCl)c1 + O (water) = Cc1cccc(C(=O)OCO)c1 + Cl (hydrogen chloride)                                    exchange of chlorine for hydroxyl                -4.0           -2.8           2.1
Cc1cccc(C(=O)OCN(C)C)c1 + ClCl (chlorine) = Cc1cccc(C(=O)OCN(C)CCl)c1 + Cl (hydrogen chloride)                     chlorination of a saturated carbon               -32.0          -31.6          23.2
Cc1cccc(C(=O)OCN(C)C)c1 + O[N+](=O)[O-] (nitric acid) = Cc1cc(C(=O)OCN(C)C)cc([N+](=O)[O-])c1 + O (water)          nitration of the aromatic ring with nitric acid  -30.1          -29.0          21.3
Cc1cccc(C(=O)OCN(C)C)c1 + ClCl (chlorine) = Cc1cccc(C(=O)OCN(C)C)c1Cl + Cl (hydrogen chloride)                     chlorination of the aromatic ring                -24.9          -23.9          17.5
Cc1cccc(C(=O)OCN(C)C)c1 + O[N+](=O)[O-] (nitric acid) = Cc1cc(C(=O)OCN(C)C)ccc1[N+](=O)[O-] + O (water)            nitration of the aromatic ring with nitric acid  -27.6          -25.9          19.0